Enthalpies of isomers (calculated, isolated molecules, 298.15 K)

**C7H15NSi (±0.008 eV)**

isomer,enthalpy above the lowest of these (eV)
C/N=C\C=C\[Si](C)(C)C,0.217
C/N=C/C=C/[Si](C)(C)C,0.000
C/N=C\C=C/[Si](C)(C)C,0.271
C/N=C/C=C\[Si](C)(C)C,0.097

**C8H13BN4O7S (±0.04 eV)**

isomer,enthalpy above the lowest of these (eV)
NS(=O)(=O)C[C@H](c1cc(CCO)nnc1B(O)O)[N+](=O)[O-],0.622
CS(=O)(=O)[C@@H]1C[C@H](B(O)O)N[C@H](C(=O)Oc2nnon2)C1,0.000

**C14H22N4O2 (±0.013 eV)**

isomer,enthalpy above the lowest of these (eV)
C#C[C@H]1CNC[C@@H]1[C@H](/C=N/O)[C@H]1C[C@@H](C)CN1C(N)=O,0.000
C#C[C@H]1CNC[C@H]1[C@H](/C=N\O)[C@H]1C[C@H](C)CN1C(N)=O,0.096
C#C[C@H]1CNC[C@H]1[C@@H](/C=N/O)[C@@H]1C[C@H](C)CN1C(N)=O,0.033
C#C[C@H]1CNC[C@H]1[C@H](/C=N/O)[C@@H]1C[C@@H](C)CN1C(N)=O,0.009

**C14H15N5O3S (±0.014 eV)**

isomer,enthalpy above the lowest of these (eV)
C=CN(C/C=N/O)c1oc(CSc2ncccn2)cc1C(N)=O,0.000
C=CN(C/C=N\O)c1oc(CSc2ncccn2)cc1C(N)=O,0.026

**C14H27NO2SSi (±0.013 eV)**

isomer,enthalpy above the lowest of these (eV)
C=C[C@]1([Si](C)(C)C)CC[C@H](O)[C@H]1NC(=O)CSCC,0.037
C=C[C@]1([Si](C)(C)C)CC[C@@H](O)[C@H]1NC(=O)CSCC,0.130
C=C[C@]1([Si](C)(C)C)CC[C@@H](O)[C@@H]1NC(=O)CSCC,0.000
C=C[C@]1([Si](C)(C)C)CC[C@H](O)[C@@H]1NC(=O)CSCC,0.057

**C15H17N3O2S (±0.013 eV)**

isomer,enthalpy above the lowest of these (eV)
CN(C)c1ccc(/N=C/c2cccnc2)cc1S(C)(=O)=O,0.000
CN(C)c1ccc(/N=C\c2cccnc2)cc1S(C)(=O)=O,0.214

**C6H9BrO (±0.008 eV)**

isomer,enthalpy above the lowest of these (eV)
C=CC/C=C(\O)CBr,0.000
C=CC/C=C(/O)CBr,0.075

**C14H27NO2S (±0.03 eV)**

isomer,enthalpy above the lowest of these (eV)
CC(C)(C)[C@]12CCCC[C@@]1(S(C)(=O)=O)CCCN2,0.379
CCO[C@](C)([C@H]1CCCOC1)N1CSC[C@@H](C)C1,0.771
CO[C@]1(OCC(C)C)C[C@H]2[C@H](CN)SC[C@@]2(C)C1,0.000
CC(C)C[C@](C)(CS(N)(=O)=O)[C@@H]1[C@H]2CCCC[C@H]21,0.386